Calculated positions (bohr), a molecule relaxed and distorted. Atoms in the order of the SMILES, hydrogens last

**CO/C(CC1CC1)=N/Cc1ccc([N+](=O)[O-])cc1**

Relaxed:
atom x y z
C1 1.600 -6.295 -3.668
O2 -0.536 -5.878 -2.077
C3 -1.443 -3.500 -2.041
C4 -3.599 -3.281 -0.197
C5 -2.768 -2.003 2.217
C6 -4.039 -2.696 4.655
C7 -1.365 -3.530 4.152
N8 -0.425 -1.800 -3.395
C9 -1.402 0.749 -3.283
C10 0.316 2.514 -1.829
C11 -0.610 4.864 -1.062
C12 0.907 6.545 0.257
C13 3.372 5.837 0.795
N14 4.990 7.592 2.206
O15 7.159 6.932 2.647
O16 4.071 9.610 2.856
C17 4.349 3.524 0.061
C18 2.800 1.862 -1.257
H19 2.048 -8.284 -3.471
H20 1.149 -5.834 -5.620
H21 3.183 -5.131 -3.066
H22 -4.259 -5.184 0.227
H23 -5.166 -2.253 -1.056
H24 -2.185 -0.053 2.021
H25 -5.503 -4.116 4.578
H26 -4.340 -1.223 6.032
H27 0.133 -2.621 5.195
H28 -1.054 -5.503 3.729
H29 -1.539 1.449 -5.219
H30 -3.298 0.881 -2.467
H31 -2.542 5.377 -1.488
H32 0.217 8.361 0.875
H33 6.275 3.052 0.527
H34 3.506 0.039 -1.837

0.0967 hartree higher:
atom x y z
C1 1.536 -6.234 -3.644
O2 -0.525 -5.870 -1.991
C3 -1.445 -3.462 -1.962
C4 -3.553 -3.265 -0.220
C5 -2.707 -1.866 2.216
C6 -4.074 -2.704 4.705
C7 -1.395 -3.609 4.123
N8 -0.376 -1.638 -3.533
C9 -1.291 0.744 -3.377
C10 0.353 2.458 -1.950
C11 -0.756 4.688 -0.986
C12 0.934 6.571 0.295
C13 3.270 5.859 0.842
N14 4.910 7.683 2.158
O15 7.279 6.922 2.616
O16 4.043 9.677 3.034
C17 4.397 3.521 0.070
C18 2.668 1.850 -1.237
H19 2.015 -8.260 -3.508
H20 0.976 -5.811 -5.582
H21 3.195 -5.124 -3.020
H22 -4.263 -5.293 0.204
H23 -5.238 -2.202 -0.917
H24 -2.153 -0.076 1.861
H25 -5.472 -4.101 4.569
H26 -4.362 -1.336 6.137
H27 0.189 -2.693 5.299
H28 -0.950 -5.493 3.772
H29 -1.474 1.523 -5.364
H30 -3.360 0.924 -2.459
H31 -2.483 5.410 -1.600
H32 0.249 8.289 0.886
H33 6.237 3.074 0.738
H34 3.511 0.177 -1.950